# Conformers, calculated (gas phase, atoms numbered as in the SMILES, hydrogens last, machine-learned potential, ±0.004 eV)

## OCC[C@@H](O)[C@H](O)[SiH3]

| conformer | shape | energy above the lowest (eV) |
| --- | --- | --- |
| 1 | H9-O1-C2-C3 177°; O1-C2-C3-C4 -60°; C2-C3-C4-O5 72°; C3-C4-O5-H15 -47°; C3-C4-C6-O7 -172°; hydrogen bond O5-H···O1 1.95 Å; hydrogen bond O7-H···O5 2.09 Å | 0.000 |
| 2 | H9-O1-C2-C3 -176°; O1-C2-C3-C4 56°; C2-C3-C4-O5 -73°; C3-C4-O5-H15 45°; C3-C4-C6-O7 -178°; hydrogen bond O5-H···O1 1.97 Å; hydrogen bond O7-H···O5 2.16 Å | 0.011 |
| 3 | H9-O1-C2-C3 50°; O1-C2-C3-C4 -75°; C2-C3-C4-O5 55°; C3-C4-O5-H15 164°; C3-C4-C6-O7 -171°; hydrogen bond O1-H···O5 1.98 Å; hydrogen bond O5-H···O7 2.16 Å | 0.044 |
| 4 | H9-O1-C2-C3 72°; O1-C2-C3-C4 -76°; C2-C3-C4-O5 -61°; C3-C4-O5-H15 -48°; C3-C4-C6-O7 -70°; hydrogen bond O1-H···O7 1.86 Å; hydrogen bond O7-H···O5 2.21 Å | 0.059 |
| 5 | H9-O1-C2-C3 -169°; O1-C2-C3-C4 67°; C2-C3-C4-O5 62°; C3-C4-O5-H15 171°; C3-C4-C6-O7 -176°; hydrogen bond O5-H···O7 2.20 Å | 0.093 |

## CP(C)[C@@H](c1ncnc(F)n1)C(F)F

| conformer | shape | energy above the lowest (eV) |
| --- | --- | --- |
| 1 | C1-P2-C4-C5 146°; P2-C4-C5-N6 75°; P2-C4-C12-F13 60° | 0.000 |
| 2 | C1-P2-C4-C5 -52°; P2-C4-C5-N6 -93°; P2-C4-C12-F13 174° | 0.030 |
| 3 | C1-P2-C4-C5 -39°; P2-C4-C5-N6 88°; P2-C4-C12-F13 -57° | 0.067 |
| 4 | C1-P2-C4-C5 -178°; P2-C4-C5-N6 99°; P2-C4-C12-F13 -32° | 0.116 |
| 5 | C1-P2-C4-C5 -91°; P2-C4-C5-N6 -131°; P2-C4-C12-F13 -76° | 0.169 |